## Calculated bond dissociation enthalpies of O=C(O)c1cccc(OCC(F)(F)F)c1 (isolated molecules, 298.15 K, from a machine-learned potential, ±0.03 eV)

{"bond": "C-F", "radicals_formed": "O=C(O)c1cccc(OC[C](F)F)c1 + fluorine atom, [F]", "bond_dissociation_enthalpy_ev": 5.512}
{"bond": "C-H", "radicals_formed": "O=C(O)c1[c]ccc(OCC(F)(F)F)c1 + hydrogen atom, [H]", "bond_dissociation_enthalpy_ev": 4.986}
{"bond": "C-H", "radicals_formed": "O=C(O)c1[c]c(OCC(F)(F)F)ccc1 + hydrogen atom, [H]", "bond_dissociation_enthalpy_ev": 4.952}
{"bond": "C-H", "radicals_formed": "O=C(O)c1cc[c]c(OCC(F)(F)F)c1 + hydrogen atom, [H]", "bond_dissociation_enthalpy_ev": 4.926}
{"bond": "C-H", "radicals_formed": "O=C(O)c1c[c]cc(OCC(F)(F)F)c1 + hydrogen atom, [H]", "bond_dissociation_enthalpy_ev": 4.914}
{"bond": "O-H", "radicals_formed": "[O]C(=O)c1cccc(OCC(F)(F)F)c1 + hydrogen atom, [H]", "bond_dissociation_enthalpy_ev": 4.774}
{"bond": "C-O", "radicals_formed": "O=[C]c1cccc(OCC(F)(F)F)c1 + hydroxyl radical, [OH]", "bond_dissociation_enthalpy_ev": 4.765}
{"bond": "C-C", "radicals_formed": "O=[C]O + FC(F)(F)COc1c[c]ccc1", "bond_dissociation_enthalpy_ev": 4.643}
{"bond": "C-O", "radicals_formed": "O=C(O)c1c[c]ccc1 + [O]CC(F)(F)F", "bond_dissociation_enthalpy_ev": 4.432}
{"bond": "C-H", "radicals_formed": "O=C(O)c1cccc(O[CH]C(F)(F)F)c1 + hydrogen atom, [H]", "bond_dissociation_enthalpy_ev": 4.247}
{"bond": "C-C", "radicals_formed": "[CH2]Oc1cccc(C(=O)O)c1 + F[C](F)F", "bond_dissociation_enthalpy_ev": 4.125}
{"bond": "C-O", "radicals_formed": "[O]c1cccc(C(=O)O)c1 + [CH2]C(F)(F)F", "bond_dissociation_enthalpy_ev": 2.911}